Geometry, calculated (gas phase, Å, at the energy minimum):

**N[C@H]1CCCCCS1, C6H13NS**

21
N[C@H]1CCCCCS1
H 0.0371 0.3831 -2.8945
C -0.3179 -0.2287 -2.0637
H -0.6634 1.6019 -0.9944
H -2.4644 0.3801 0.5468
C 0.8737 -0.9024 -1.3918
H 1.7169 1.2888 2.4250
H 0.8004 -1.2675 1.3550
H -0.3908 1.5281 1.3391
C 0.8850 -0.1799 1.2959
C -1.1666 0.6451 -1.1419
H 1.5792 -1.2605 -2.1399
H -1.5427 -1.0485 0.1661
H 0.5570 -1.7733 -0.8149
H 2.5859 -0.0906 2.4093
S 1.8103 0.1509 -0.2586
H -0.9245 0.1643 2.3106
C -0.5014 0.4392 1.3416
N 1.6443 0.2791 2.4364
C -1.4761 0.0417 0.2330
H -2.1009 0.8648 -1.6608
H -0.9411 -1.0157 -2.4982

Rotational constants (GHz): 2.456, 1.524, 1.054

**N[C@H]1CCCCN(/C=C/c2cccnn2)CC1, C13H20N4**

37
N[C@H]1CCCCN(/C=C/c2cccnn2)CC1
H -2.0211 0.9692 -1.4251
C 2.7128 3.2868 3.9982
H -0.8354 -2.5266 -0.2669
C 0.8842 -1.5288 -1.1411
H -2.0495 -2.0012 -1.8901
H -0.8981 0.1730 -3.6300
C -0.7367 -0.6949 -2.9860
C -2.4770 -0.0046 -1.2340
H -2.5859 0.2644 0.8917
H -0.7390 1.1174 1.6091
C 3.5997 2.2777 3.6242
H 0.4823 -2.2530 0.8566
C 0.4500 -0.4046 -2.0741
C 1.7508 1.3197 2.4673
N 0.9547 2.3259 2.8687
H 1.8653 -1.2707 -0.7423
C -0.0766 -1.8053 0.0296
H 1.0140 -2.4579 -1.7021
H 0.2542 0.4887 -1.4780
N 1.4357 3.3032 3.6287
H 4.6308 2.2994 3.9464
N -3.0925 -0.9276 -3.3984
H 1.8461 -0.5091 1.3122
N -0.7747 -0.6395 0.5272
C 3.1060 1.2678 2.8374
H 1.2979 -0.1555 -2.7147
C -2.1740 -0.4618 0.1918
C -0.1280 0.2900 1.2704
C 1.1783 0.2780 1.6316
H -3.5580 0.1475 -1.2870
H -2.8242 -1.5252 -4.1708
C -2.0854 -0.9971 -2.3332
H -0.4814 -1.5306 -3.6462
H 3.7261 0.4469 2.5040
H 3.0227 4.1179 4.6152
H -2.6901 -1.4102 0.3726
H -3.9842 -1.2691 -3.0630

Rotational constants (GHz): 1.200, 0.196, 0.185

**N[C@H]1CCCCNC1, C6H14N2**

22
N[C@H]1CCCCNC1
C 0.8942 1.1919 -0.3618
N 0.9678 -1.1568 0.3548
C -0.2703 -1.6811 0.9168
H -0.8160 1.9601 -1.3797
H 1.2914 2.1728 -0.0852
H -0.1838 -1.9004 1.9900
H -0.4753 -2.6258 0.4101
C -1.4303 0.0460 -0.6002
H 0.8643 0.5011 1.6929
C -1.4519 -0.7337 0.7156
N 1.5728 0.7750 -1.5847
C -0.6243 1.3413 -0.4987
H 2.3925 0.2786 0.8385
H -1.0484 -0.5838 -1.4066
C 1.3104 0.2111 0.7339
H -1.0006 1.9064 0.3608
H 1.3493 -0.1989 -1.7533
H -2.3643 -1.3272 0.7889
H -2.4548 0.3100 -0.8673
H 1.7287 -1.7809 0.5732
H -1.4935 -0.0161 1.5384
H 1.2423 1.3103 -2.3765

Rotational constants (GHz): 2.841, 1.970, 1.439

**N[C@H]1CCCCNC[C@H]1NC(=O)c1c[nH]cn1, C11H19N5O**

36
N[C@H]1CCCCNC[C@H]1NC(=O)c1c[nH]cn1
H -0.7909 3.6851 -3.1495
N -0.3290 -4.3581 3.8139
C 0.4176 0.2881 0.2356
N 0.7734 -0.9743 -1.8301
H -0.4845 -4.9899 4.5772
N 0.3147 -1.0199 0.8473
H 0.9354 0.9455 0.9352
H -0.0293 -5.7291 2.1974
C 1.5208 1.4458 -1.7961
H 1.4592 -1.2378 -2.5251
C -1.4248 2.9755 -1.2510
H -0.0615 -0.7095 -2.3360
H -0.4977 -2.4401 4.7871
O -0.1330 -0.2306 2.9306
H -1.8656 3.9384 -0.9895
C -0.3297 3.2122 -2.2784
H 0.3797 -1.8359 0.2566
C -0.3275 -2.9901 3.8812
H 0.8722 2.1818 -3.7000
H -1.4456 0.4871 -0.8678
H -1.4135 2.7347 0.7690
H -0.3190 1.1718 -2.9514
H 1.7817 2.2286 -1.0816
C 1.2770 0.1399 -1.0216
N 0.0808 -3.6506 1.7610
C -0.9735 0.8984 0.0311
C -0.0798 -4.7042 2.5202
N -0.9333 2.3560 -0.0300
H 2.4140 1.2684 -2.3993
H -2.2233 2.3755 -1.7118
H -1.5785 0.5800 0.8803
C -0.0721 -2.5712 2.6051
H 0.3902 3.9253 -1.8707
C 0.0303 -1.1668 2.1542
C 0.4119 1.9571 -2.7374
H 2.2534 -0.1874 -0.6560

Rotational constants (GHz): 1.169, 0.217, 0.195

**N[C@H]1CCCCO[C@H]1[C@@H](CF)CS, C9H18FNOS**

31
N[C@H]1CCCCO[C@H]1[C@@H](CF)CS
C -0.1171 0.2231 0.1141
H 2.8084 0.7416 -1.2129
H 0.1011 1.7500 3.7236
H -1.4837 0.2826 2.4525
C 0.2084 2.3545 1.4225
C -1.8821 0.9788 1.7123
N -2.1129 -0.0642 -1.2918
H 1.0472 -2.3707 0.1923
H 0.4209 -0.3052 0.9076
C -1.0770 -0.7718 -0.5389
H -1.6745 0.4431 -2.0531
H 0.9810 2.6181 0.7040
O 0.8299 0.7066 -0.8323
H 3.1316 -1.7334 -1.1124
C -0.8043 1.4296 0.7492
H -1.5820 -1.2964 0.2788
H -0.9902 -2.6791 -1.4984
H -1.2823 2.0034 -0.0479
H 2.3753 0.0266 0.3443
H 1.2619 -3.2413 -1.3049
C 2.1536 -1.3029 -1.3414
C 2.1006 0.0796 -0.7152
H 2.0975 -1.2000 -2.4277
H -0.2766 3.2689 1.7503
S 1.0999 1.6457 2.8402
H -2.7376 -0.7341 -1.7234
F -2.3768 2.0790 2.4109
H -2.7145 0.5266 1.1799
C -0.3348 -1.8118 -1.3927
C 1.0436 -2.2544 -0.8951
H -0.2145 -1.3923 -2.3944

Rotational constants (GHz): 0.956, 0.501, 0.378